## Conformers of [O-]/[O+]=C/C(F)F, computed (isolated molecules, atoms numbered as in the SMILES, hydrogens last, ±0.4 kJ/mol)

{"conformer": "1", "shape": "O2-C3-C4-F5 -122°", "energy_above_the_lowest_kj_per_mol": 0.0}
{"conformer": "2", "shape": "O2-C3-C4-F5 -35°", "energy_above_the_lowest_kj_per_mol": 8.7}
{"conformer": "3", "shape": "O2-C3-C4-F5 60°", "energy_above_the_lowest_kj_per_mol": 12.6}